Reaction enthalpies from bond strengths, calculated (isolated molecules, 298.15 K, bond dissociation enthalpies in kJ/mol, from a machine-learned potential, ±2 kJ/mol)

[N-]=[N+]=CC(=O)CCN + hydrogen chloride (Cl) → NCCl + CC(=O)C=[N+]=[N-]
Broken: C-C in [N-]=[N+]=CC(=O)CCN 326.1, Cl-H in hydrogen chloride (Cl) 431.1
Formed: C-Cl in NCCl 342.8, C-H in CC(=O)C=[N+]=[N-] 401.6
ΔH = 757.2 - 744.4 = 12.8 kJ/mol

CNC(=O)NCC=O + hydrogen peroxide (OO) → O=CCNC(=O)O + CNO
Broken: C-N in CNC(=O)NCC=O 396.1, O-O in hydrogen peroxide (OO) 209.5
Formed: C-O in O=CCNC(=O)O 458.6, N-O in CNO 263.8
ΔH = 605.6 - 722.4 = -116.8 kJ/mol